Computed proton affinities of OCc1cccc(S)n1 (gas phase, 298.15 K, from a machine-learned potential, ±0.5 kcal/mol)

| ion formed | atom | proton affinity (kcal/mol) |
| --- | --- | --- |
| OCc1cccc(S)[nH+]1 | N | 225.3 |
| OCc1cccc([SH2+])n1 | S | 187.7 |